A distorted molecule: computed positions (Å) and forces (eV/Å, ±0.009); atoms in the order of the SMILES, hydrogens last

CN(C)COCc1ccncc1:

Energy above the relaxed shape: 0.40 eV

C1: at (0.79, -2.31, -2.54); force (-0.56, 1.12, 0.34)
N2: at (-0.19, -1.84, -1.50); force (1.42, -7.59, -0.86)
C3: at (0.02, -2.70, -0.29); force (-0.33, 1.22, -0.23)
C4: at (-0.28, -0.55, -1.30); force (-0.44, 4.02, 0.59)
O5: at (0.95, -0.01, -0.82); force (0.29, 0.54, 0.21)
C6: at (0.84, 1.36, -0.51); force (0.10, -0.03, -0.02)
C7: at (0.08, 1.62, 0.77); force (-0.02, 0.03, 0.00)
C8: at (0.12, 0.72, 1.82); force (0.01, -0.03, 0.00)
C9: at (-0.56, 1.03, 2.99); force (-0.01, 0.01, 0.04)
N10: at (-1.26, 2.15, 3.18); force (0.00, -0.01, 0.00)
C11: at (-1.29, 3.01, 2.16); force (0.01, -0.02, 0.00)
C12: at (-0.65, 2.79, 0.95); force (0.01, 0.00, -0.01)
H13: at (1.82, -2.11, -2.22); force (-0.07, -0.02, 0.00)
H14: at (0.69, -3.37, -2.77); force (-0.30, 0.08, 0.27)
H15: at (0.59, -1.74, -3.44); force (0.10, -0.03, -0.10)
H16: at (-0.74, -2.41, 0.44); force (0.02, -0.06, 0.14)
H17: at (-0.10, -3.77, -0.50); force (-0.08, 0.19, -0.36)
H18: at (1.01, -2.54, 0.14); force (-0.08, -0.01, -0.06)
H19: at (-1.08, -0.36, -0.57); force (-0.03, 0.25, 0.06)
H20: at (-0.53, -0.06, -2.25); force (-0.01, 0.27, -0.01)
H21: at (0.36, 1.90, -1.34); force (-0.01, 0.00, 0.01)
H22: at (1.86, 1.73, -0.41); force (-0.01, 0.03, 0.01)
H23: at (0.67, -0.21, 1.73); force (-0.01, 0.02, 0.00)
H24: at (-0.55, 0.34, 3.83); force (0.00, 0.01, -0.02)
H25: at (-1.87, 3.91, 2.32); force (-0.01, 0.02, 0.01)
H26: at (-0.72, 3.53, 0.16); force (0.00, 0.00, 0.00)